## Calculated enthalpies of homolysis (gas phase, 298.15 K, ±0.02 eV)

### CCCC=COC(C)=O

| bond | radicals formed | enthalpy of homolysis (eV) |
| --- | --- | --- |
| C-C | [CH3] (methyl radical) + [CH2]CC=COC(C)=O | 3.901 |
| C-C | [CH2]C (ethyl radical) + [CH2]C=COC(C)=O | 3.175 |
| C-C | [CH2]CC + [CH]=COC(C)=O | 4.485 |
| C-O | [CH]=CCCC + CC([O])=O | 4.357 |
| C-O | CCCC=C[O] + C[C]=O (acetyl radical) | 3.182 |
| C-C | CCCC=CO[C]=O + [CH3] (methyl radical) | 4.107 |
| C-H | [CH2]CCC=COC(C)=O + [H] (hydrogen atom) | 4.397 |
| C-H | C[CH]CC=COC(C)=O + [H] (hydrogen atom) | 4.303 |
| C-H | CC[CH]C=COC(C)=O + [H] (hydrogen atom) | 3.693 |
| C-H | CCC[C]=COC(C)=O + [H] (hydrogen atom) | 4.812 |
| C-H | CCCC=[C]OC(C)=O + [H] (hydrogen atom) | 4.886 |
| C-H | [CH2]C(=O)OC=CCCC + [H] (hydrogen atom) | 4.265 |

### C#CC1CCN(O)CC1

| bond | radicals formed | enthalpy of homolysis (eV) |
| --- | --- | --- |
| C-C | [C]#C + ON1CC[CH]CC1 | 5.399 |
| N-O | C#CC1CC[N]CC1 + [OH] (hydroxyl radical) | 2.757 |
| C-H | [C]#CC1CCN(O)CC1 + [H] (hydrogen atom) | 5.778 |
| C-H | C#C[C]1CCN(O)CC1 + [H] (hydrogen atom) | 3.803 |
| C-H | C#CC1[CH]CN(O)CC1 + [H] (hydrogen atom) | 4.391 |
| C-H | C#CC1C[CH]N(O)CC1 + [H] (hydrogen atom) | 4.128 |
| O-H | C#CC1CCN([O])CC1 + [H] (hydrogen atom) | 3.251 |

### CC#CC(O)C(=O)CO

| bond | radicals formed | enthalpy of homolysis (eV) |
| --- | --- | --- |
| C-C | [CH3] (methyl radical) + [C]#CC(O)C(=O)CO | 5.500 |
| C-C | [C]#CC + O=C([CH]O)CO | 4.455 |
| C-O | CC#C[CH]C(=O)CO + [OH] (hydroxyl radical) | 3.268 |
| C-C | CC#C[CH]O + O=[C]CO | 3.048 |
| C-C | CC#CC(O)[C]=O + [CH2]O | 3.660 |
| C-O | [CH2]C(=O)C(O)C#CC + [OH] (hydroxyl radical) | 3.831 |
| C-H | [CH2]C#CC(O)C(=O)CO + [H] (hydrogen atom) | 3.970 |
| C-H | CC#C[C](O)C(=O)CO + [H] (hydrogen atom) | 3.073 |
| O-H | CC#CC([O])C(=O)CO + [H] (hydrogen atom) | 4.678 |
| C-H | CC#CC(O)C(=O)[CH]O + [H] (hydrogen atom) | 3.487 |
| O-H | CC#CC(O)C(=O)C[O] + [H] (hydrogen atom) | 4.673 |

### N#Cc1cocc1F

| bond | radicals formed | enthalpy of homolysis (eV) |
| --- | --- | --- |
| C-C | [C]#N + Fc1[c]coc1 | 6.051 |
| C-F | N#Cc1[c]coc1 + [F] (fluorine atom) | 5.490 |
| C-H | N#Cc1[c]occ1F + [H] (hydrogen atom) | 5.257 |
| C-H | N#Cc1co[c]c1F + [H] (hydrogen atom) | 5.329 |

### CS(=O)NC(N)=O

| bond | radicals formed | enthalpy of homolysis (eV) |
| --- | --- | --- |
| C-S | [CH3] (methyl radical) + NC(=O)N[S]=O | 2.327 |
| N-S | C[S]=O + [NH]C(N)=O | 2.542 |
| C-N | CS([NH])=O + N[C]=O | 3.552 |
| C-N | CS(=O)N[C]=O + [NH2] (amino radical) | 4.282 |
| C-H | [CH2]S(=O)NC(N)=O + [H] (hydrogen atom) | 4.453 |
| N-H | CS(=O)[N]C(N)=O + [H] (hydrogen atom) | 4.109 |
| N-H | CS(=O)NC([NH])=O + [H] (hydrogen atom) | 4.823 |

### C=CC(Cl)C=O

| bond | radicals formed | enthalpy of homolysis (eV) |
| --- | --- | --- |
| C-C | [CH]=C (vinyl radical) + O=C[CH]Cl | 3.864 |
| C-Cl | C=C[CH]C=O + [Cl] (chlorine atom) | 2.697 |
| C-C | C=C[CH]Cl + [CH]=O (formyl radical) | 2.822 |
| C-H | [CH]=CC(Cl)C=O + [H] (hydrogen atom) | 4.858 |
| C-H | C=[C]C(Cl)C=O + [H] (hydrogen atom) | 4.707 |
| C-H | C=C[C](Cl)C=O + [H] (hydrogen atom) | 3.303 |
| C-H | C=CC(Cl)[C]=O + [H] (hydrogen atom) | 3.945 |